Conformers, computed (isolated molecules, atoms numbered as in the SMILES, hydrogens last, ±0.1 kcal/mol)

**CNC[C@@H]1C[C@@H](C)[C@@H](N)CCC[C@@]1(N)Oc1cccc(C#CN)c1**

conformer  shape                                                                                                                                ΔE (kcal/mol)
1          C1-N2-C3-C4 165°; N2-C3-C4-C5 177°; C6-C8-N9-H39 -178°; C12-C13-N14-H47 170°; C12-C13-O15-C16 -77°; hydrogen bond N14-H···N2 2.19 Å  0.00
2          C1-N2-C3-C4 155°; N2-C3-C4-C5 67°; C6-C8-N9-H39 -69°; C12-C13-N14-H47 55°; C12-C13-O15-C16 -76°                                      0.09
3          C1-N2-C3-C4 180°; N2-C3-C4-C5 -69°; C6-C8-N9-H39 73°; C12-C13-N14-H47 174°; C12-C13-O15-C16 -80°                                     0.31
4          C1-N2-C3-C4 -180°; N2-C3-C4-C5 -168°; C6-C8-N9-H39 -45°; C12-C13-N14-H47 172°; C12-C13-O15-C16 46°                                   1.94
5          C1-N2-C3-C4 179°; N2-C3-C4-C5 -69°; C6-C8-N9-H39 73°; C12-C13-N14-H47 -58°; C12-C13-O15-C16 -46°                                     2.78

**CNC[C@@H]1C[C@@H](C)[C@@H](N)CCC[C@]1(N)Oc1cccc(C#CN)c1**

conformer  shape                                                                                                                              ΔE (kcal/mol)
1          C1-N2-C3-C4 -174°; N2-C3-C4-C5 -161°; C6-C8-N9-H39 -59°; C12-C13-N14-H47 -54°; C12-C13-O15-C16 166°                                0.00
2          C1-N2-C3-C4 -75°; N2-C3-C4-C5 -57°; C6-C8-N9-H39 -52°; C12-C13-N14-H47 -174°; C12-C13-O15-C16 64°                                  3.47
3          C1-N2-C3-C4 72°; N2-C3-C4-C5 -94°; C6-C8-N9-H39 76°; C12-C13-N14-H47 -56°; C12-C13-O15-C16 166°                                    3.48
4          C1-N2-C3-C4 82°; N2-C3-C4-C5 -165°; C6-C8-N9-H39 -169°; C12-C13-N14-H47 43°; C12-C13-O15-C16 46°; hydrogen bond N14-H···N2 2.09 Å  3.65
5          C1-N2-C3-C4 174°; N2-C3-C4-C5 -76°; C6-C8-N9-H39 59°; C12-C13-N14-H47 -174°; C12-C13-O15-C16 157°                                  3.97

**CNC[C@@H]1C[C@@H](C)[C@H](N)CCC[C@@]1(N)Oc1cccc(C#CN)c1**

conformer  shape                                                                                                                             ΔE (kcal/mol)
1          C1-N2-C3-C4 70°; N2-C3-C4-C5 178°; C6-C8-N9-H39 -61°; C12-C13-N14-H47 49°; C12-C13-O15-C16 -80°; hydrogen bond N14-H···N2 2.21 Å  0.00
2          C1-N2-C3-C4 150°; N2-C3-C4-C5 69°; C6-C8-N9-H39 -61°; C12-C13-N14-H47 55°; C12-C13-O15-C16 -73°                                   0.63
3          C1-N2-C3-C4 -180°; N2-C3-C4-C5 -63°; C6-C8-N9-H39 57°; C12-C13-N14-H47 171°; C12-C13-O15-C16 -74°                                 0.92
4          C1-N2-C3-C4 159°; N2-C3-C4-C5 68°; C6-C8-N9-H39 -178°; C12-C13-N14-H47 54°; C12-C13-O15-C16 -79°                                  0.93
5          C1-N2-C3-C4 179°; N2-C3-C4-C5 59°; C6-C8-N9-H39 173°; C12-C13-N14-H47 61°; C12-C13-O15-C16 -77°; hydrogen bond N14-H···N2 2.11 Å  1.37